Relaxed molecules: computed positions (nm); atoms in the order of the SMILES, hydrogens last

CO/C=N/C(=O)Cc1ccc(C#N)cc1

atom x y z
C1 0.2625 0.1955 -0.1789
O2 0.2472 0.0673 -0.2411
C3 0.1246 0.0186 -0.2422
N4 0.0250 0.0781 -0.1896
C5 -0.0985 0.0119 -0.2062
O6 -0.1281 -0.0539 -0.3033
C7 -0.1934 0.0350 -0.0904
C8 -0.1353 -0.0180 0.0380
C9 -0.1514 -0.1525 0.0716
C10 -0.0954 -0.2040 0.1875
C11 -0.0218 -0.1203 0.2715
C12 0.0363 -0.1726 0.3918
N13 0.0834 -0.2146 0.4889
C14 -0.0049 0.0144 0.2389
C15 -0.0614 0.0645 0.1227
H16 0.3681 0.2185 -0.1863
H17 0.2027 0.2697 -0.2311
H18 0.2309 0.1903 -0.0752
H19 0.1193 -0.0780 -0.2917
H20 -0.2875 -0.0142 -0.1141
H21 -0.2099 0.1423 -0.0820
H22 -0.2085 -0.2172 0.0062
H23 -0.1082 -0.3080 0.2136
H24 0.0520 0.0785 0.3048
H25 -0.0481 0.1687 0.0969

C3=N4 E: O2 and C5 on opposite sides

C/C(=C/P(C)C)c1ccc([N+](=O)[O-])cc1

atom x y z
C1 -0.0422 0.2965 -0.0180
C2 0.0168 0.1587 -0.0291
C3 0.1086 0.1282 -0.1223
P4 0.1903 -0.0317 -0.1527
C5 0.0460 -0.1415 -0.1841
C6 0.2403 -0.0003 -0.3268
C7 -0.0322 0.0585 0.0688
C8 0.0579 -0.0122 0.1490
C9 0.0130 -0.1069 0.2399
C10 -0.1233 -0.1300 0.2498
N11 -0.1716 -0.2304 0.3452
O12 -0.2924 -0.2480 0.3526
O13 -0.0883 -0.2904 0.4114
C14 -0.2157 -0.0609 0.1729
C15 -0.1692 0.0340 0.0831
H16 0.0009 0.3633 -0.0921
H17 -0.0246 0.3379 0.0814
H18 -0.1503 0.2944 -0.0326
H19 0.1418 0.2091 -0.1872
H20 -0.0037 -0.1668 -0.0907
H21 -0.0256 -0.0951 -0.2518
H22 0.0831 -0.2339 -0.2287
H23 0.3158 0.0782 -0.3293
H24 0.2848 -0.0908 -0.3680
H25 0.1557 0.0292 -0.3888
H26 0.1638 0.0072 0.1394
H27 0.0812 -0.1623 0.3025
H28 -0.3208 -0.0820 0.1841
H29 -0.2401 0.0880 0.0218

C2=C3 Z: C7 and P4 on the same side

CC(=O)N/C=C\c1cccc(CO)c1

atom x y z
C1 0.1026 -0.2678 -0.2652
C2 0.2030 -0.1655 -0.2186
O3 0.3189 -0.1655 -0.2547
N4 0.1527 -0.0708 -0.1325
C5 0.2288 0.0364 -0.0877
C6 0.1865 0.1328 -0.0044
C7 0.0538 0.1424 0.0578
C8 -0.0055 0.2682 0.0753
C9 -0.1313 0.2803 0.1321
C10 -0.2011 0.1667 0.1725
C11 -0.1435 0.0410 0.1581
C12 -0.2170 -0.0839 0.1980
O13 -0.2475 -0.1661 0.0856
C14 -0.0162 0.0301 0.1023
H15 0.0143 -0.2722 -0.2019
H16 0.0721 -0.2424 -0.3666
H17 0.1508 -0.3651 -0.2680
H18 0.0553 -0.0752 -0.1082
H19 0.3284 0.0374 -0.1295
H20 0.2557 0.2137 0.0146
H21 0.0481 0.3566 0.0431
H22 -0.1756 0.3781 0.1444
H23 -0.2997 0.1760 0.2161
H24 -0.3080 -0.0580 0.2528
H25 -0.1552 -0.1459 0.2626
H26 -0.3002 -0.1135 0.0250
H27 0.0296 -0.0679 0.0969

C5=C6 Z: N4 and C7 on the same side

CN(C)[C@H]1COC(=O)[C@H]1CCO

atom x y z
C1 -0.2381 -0.0354 -0.0685
N2 -0.0941 -0.0457 -0.0494
C3 -0.0545 -0.1858 -0.0399
C4 -0.0499 0.0375 0.0625
C5 -0.0774 -0.0193 0.2024
O6 0.0396 -0.0937 0.2395
C7 0.1458 -0.0543 0.1646
O8 0.2544 -0.1028 0.1771
C9 0.1023 0.0551 0.0686
C10 0.1823 0.0565 -0.0606
C11 0.1498 0.1740 -0.1511
O12 0.0148 0.1753 -0.1944
H13 -0.2955 -0.0754 0.0161
H14 -0.2654 0.0690 -0.0832
H15 -0.2662 -0.0913 -0.1575
H16 0.0533 -0.1951 -0.0293
H17 -0.0838 -0.2363 -0.1318
H18 -0.1017 -0.2378 0.0443
H19 -0.0991 0.1338 0.0501
H20 -0.1621 -0.0875 0.2060
H21 -0.0927 0.0604 0.2752
H22 0.1210 0.1489 0.1221
H23 0.2881 0.0594 -0.0344
H24 0.1666 -0.0363 -0.1158
H25 0.1687 0.2680 -0.0985
H26 0.2161 0.1711 -0.2379
H27 -0.0222 0.0875 -0.1761

C=C(/C=C\F)CCl

atom x y z
C1 0.0871 0.0161 -0.1639
C2 0.0252 -0.0034 -0.0468
C3 -0.0224 0.1126 0.0285
C4 -0.0855 0.1172 0.1457
F5 -0.1169 0.0077 0.2171
C6 0.0014 -0.1392 0.0135
Cl7 0.0621 -0.2742 -0.0853
H8 0.1239 -0.0665 -0.2228
H9 0.1013 0.1162 -0.2019
H10 -0.0044 0.2093 -0.0163
H11 -0.1172 0.2081 0.1943
H12 0.0501 -0.1473 0.1102
H13 -0.1048 -0.1566 0.0278

C3=C4 Z: C2 and F5 on the same side

CC(=O)O/C=C/C=C\[C@H]1CO1

atom x y z
C1 0.0280 -0.2884 0.3330
C2 -0.0558 -0.2536 0.2140
O3 -0.1601 -0.3044 0.1835
O4 0.0031 -0.1533 0.1432
C5 -0.0624 -0.1095 0.0302
C6 -0.0110 -0.0083 -0.0402
C7 -0.0779 0.0379 -0.1604
C8 -0.0401 0.1373 -0.2424
C9 0.0760 0.2280 -0.2307
C10 0.0779 0.3396 -0.1351
O11 0.1580 0.2233 -0.1140
H12 -0.0145 -0.3749 0.3828
H13 0.0304 -0.2037 0.4013
H14 0.1302 -0.3086 0.3019
H15 -0.1535 -0.1623 0.0062
H16 0.0806 0.0389 -0.0084
H17 -0.1685 -0.0155 -0.1870
H18 -0.1010 0.1562 -0.3300
H19 0.1324 0.2419 -0.3224
H20 0.1332 0.4296 -0.1587
H21 -0.0054 0.3500 -0.0669

C5=C6 E: O4 and C7 on opposite sides
C7=C8 Z: C6 and C9 on the same side

C=C(CO/C=C\CN)OC

atom x y z
C1 0.1432 -0.0125 0.0132
C2 0.1042 -0.0987 -0.0807
C3 -0.0276 -0.0932 -0.1527
O4 -0.1131 0.0076 -0.1037
C5 -0.1774 -0.0247 0.0120
C6 -0.2254 0.0684 0.0941
C7 -0.2047 0.2152 0.0739
N8 -0.0882 0.2608 0.1515
O9 0.1746 -0.2049 -0.1284
C10 0.3034 -0.2237 -0.0732
H11 0.0777 0.0682 0.0420
H12 0.2391 -0.0204 0.0619
H13 -0.0757 -0.1914 -0.1465
H14 -0.0105 -0.0712 -0.2580
H15 -0.1890 -0.1309 0.0307
H16 -0.2786 0.0340 0.1818
H17 -0.2967 0.2685 0.0999
H18 -0.1837 0.2346 -0.0310
H19 -0.0783 0.3612 0.1428
H20 -0.1029 0.2417 0.2498
H21 0.3449 -0.3113 -0.1219
H22 0.3669 -0.1370 -0.0924
H23 0.2974 -0.2405 0.0345

C5=C6 Z: O4 and C7 on the same side

C[Si](C)(C)C/C(O)=C\Oc1ccccc1

atom x y z
C1 -0.1575 -0.0899 0.0985
Si2 -0.0624 0.0039 0.2287
C3 -0.1801 0.0907 0.3446
C4 0.0473 -0.1128 0.3249
C5 0.0501 0.1305 0.1439
C6 -0.0146 0.2005 0.0304
O7 -0.1199 0.2792 0.0698
C8 0.0199 0.1892 -0.0981
O9 0.1333 0.1193 -0.1345
C10 0.1164 0.0132 -0.2195
C11 -0.0073 -0.0432 -0.2483
C12 -0.0136 -0.1524 -0.3347
C13 0.1016 -0.2051 -0.3913
C14 0.2249 -0.1476 -0.3611
C15 0.2328 -0.0387 -0.2758
H16 -0.0906 -0.1386 0.0275
H17 -0.2230 -0.0230 0.0425
H18 -0.2198 -0.1670 0.1444
H19 -0.1257 0.1421 0.4240
H20 -0.2390 0.1650 0.2909
H21 -0.2484 0.0197 0.3916
H22 -0.0119 -0.1871 0.3784
H23 0.1073 -0.0588 0.3983
H24 0.1157 -0.1659 0.2585
H25 0.0819 0.2041 0.2183
H26 0.1394 0.0796 0.1074
H27 -0.1551 0.3254 -0.0068
H28 -0.0334 0.2388 -0.1785
H29 -0.0969 -0.0038 -0.2029
H30 -0.1099 -0.1965 -0.3569
H31 0.0959 -0.2899 -0.4581
H32 0.3154 -0.1879 -0.4044
H33 0.3274 0.0074 -0.2515

C6=C8 E: O7 and O9 on opposite sides